**Conformers, computed (gas phase, atoms numbered as in the SMILES, hydrogens last, from a machine-learned potential, ±0.4 kJ/mol)**

N#CCCC(=O)O/N=C/c1ccc(Cl)cc1

conformer: shape | relative energy (kJ/mol)
1: C2-C3-C4-C5 180°; C3-C4-C5-O6 0°; C4-C5-O7-N8 0°; C5-O7-N8-C9 180°; N8-C9-C10-C11 -180° | 0.0
2: C2-C3-C4-C5 -180°; C3-C4-C5-O6 1°; C4-C5-O7-N8 -180°; C5-O7-N8-C9 -180°; N8-C9-C10-C11 180° | 0.1
3: C2-C3-C4-C5 -70°; C3-C4-C5-O6 -25°; C4-C5-O7-N8 175°; C5-O7-N8-C9 172°; N8-C9-C10-C11 2° | 3.4
4: C2-C3-C4-C5 -71°; C3-C4-C5-O6 -17°; C4-C5-O7-N8 177°; C5-O7-N8-C9 179°; N8-C9-C10-C11 -177° | 3.5
5: C2-C3-C4-C5 -73°; C3-C4-C5-O6 -7°; C4-C5-O7-N8 2°; C5-O7-N8-C9 -178°; N8-C9-C10-C11 0° | 4.8

N#CCCC(=O)O/N=C\c1ccc([N+](=O)[O-])cc1

1: C2-C3-C4-C5 -179°; C3-C4-C5-O6 0°; C4-C5-O7-N8 1°; C5-O7-N8-C9 -178°; N8-C9-C10-C11 -3° | 0.0
2: C2-C3-C4-C5 67°; C3-C4-C5-O6 65°; C4-C5-O7-N8 -175°; C5-O7-N8-C9 -163°; N8-C9-C10-C11 -144° | 3.4
3: C2-C3-C4-C5 72°; C3-C4-C5-O6 6°; C4-C5-O7-N8 0°; C5-O7-N8-C9 -179°; N8-C9-C10-C11 -6° | 3.6
4: C2-C3-C4-C5 179°; C3-C4-C5-O6 0°; C4-C5-O7-N8 179°; C5-O7-N8-C9 177°; N8-C9-C10-C11 -168° | 5.0
5: C2-C3-C4-C5 -65°; C3-C4-C5-O6 163°; C4-C5-O7-N8 -170°; C5-O7-N8-C9 -171°; N8-C9-C10-C11 -139° | 6.3

N#Cc1ccc(/C=N/OC(=O)CB(O)O)cc1

1: C5-C6-C7-N8 179°; C7-N8-O9-C10 179°; N8-O9-C10-O11 -1°; O9-C10-C12-B13 150°; C10-C12-B13-O14 18°; hydrogen bond O14-H···O11 1.95 Å | 0.0
2: C5-C6-C7-N8 3°; C7-N8-O9-C10 -180°; N8-O9-C10-O11 170°; O9-C10-C12-B13 68°; C10-C12-B13-O14 -144° | 10.6
3: C5-C6-C7-N8 173°; C7-N8-O9-C10 -171°; N8-O9-C10-O11 -174°; O9-C10-C12-B13 -79°; C10-C12-B13-O14 64°; hydrogen bond O14-H···N8 1.96 Å | 11.8
4: C5-C6-C7-N8 -2°; C7-N8-O9-C10 177°; N8-O9-C10-O11 -2°; O9-C10-C12-B13 -141°; C10-C12-B13-O14 -24°; hydrogen bond O14-H···O11 1.97 Å | 13.1

N#Cc1ccc(/C=N/OC(=O)CBr)cc1

1: C5-C6-C7-N8 1°; C7-N8-O9-C10 -176°; N8-O9-C10-O11 -1°; O9-C10-C12-Br13 -75° | 0.0
2: C5-C6-C7-N8 -173°; C7-N8-O9-C10 174°; N8-O9-C10-O11 176°; O9-C10-C12-Br13 -74° | 0.8
3: C5-C6-C7-N8 180°; C7-N8-O9-C10 180°; N8-O9-C10-O11 0°; O9-C10-C12-Br13 -180° | 3.5
4: C5-C6-C7-N8 179°; C7-N8-O9-C10 -175°; N8-O9-C10-O11 4°; O9-C10-C12-Br13 -167° | 3.7
5: C5-C6-C7-N8 0°; C7-N8-O9-C10 180°; N8-O9-C10-O11 180°; O9-C10-C12-Br13 -180° | 4.8

N#Cc1ccc(/C=N\OC(=O)CBr)cc1

1: C5-C6-C7-N8 -177°; C7-N8-O9-C10 -177°; N8-O9-C10-O11 -175°; O9-C10-C12-Br13 77° | 0.0
2: C5-C6-C7-N8 159°; C7-N8-O9-C10 175°; N8-O9-C10-O11 -2°; O9-C10-C12-Br13 63° | 0.2
3: C5-C6-C7-N8 -3°; C7-N8-O9-C10 -179°; N8-O9-C10-O11 -180°; O9-C10-C12-Br13 179° | 2.3
4: C5-C6-C7-N8 -169°; C7-N8-O9-C10 177°; N8-O9-C10-O11 2°; O9-C10-C12-Br13 -175° | 8.3

N#Cc1ccc(/C=N\OC(=O)CC(F)(F)F)cc1

1: C5-C6-C7-N8 1°; C7-N8-O9-C10 -179°; N8-O9-C10-O11 -179°; O9-C10-C12-C13 179°; C10-C12-C13-F14 61° | 0.0
2: C5-C6-C7-N8 -25°; C7-N8-O9-C10 180°; N8-O9-C10-O11 -1°; O9-C10-C12-C13 77°; C10-C12-C13-F14 174° | 1.8
3: C5-C6-C7-N8 153°; C7-N8-O9-C10 176°; N8-O9-C10-O11 -4°; O9-C10-C12-C13 33°; C10-C12-C13-F14 48° | 3.0
4: C5-C6-C7-N8 -5°; C7-N8-O9-C10 177°; N8-O9-C10-O11 177°; O9-C10-C12-C13 -91°; C10-C12-C13-F14 -63° | 3.7